Reaction enthalpies from bond strengths (calculated, gas phase, 298.15 K, bond dissociation enthalpies in kcal/mol, ±0.5 kcal/mol)

CC(=O)OOC(=O)CO + CCl (chloromethane) -> C (methane) + O=C(CO)OOC(=O)CCl; broken H-C in CC(=O)OOC(=O)CO 99.4, C-Cl in CCl (chloromethane) 83.6; formed H-C in C (methane) 104.7, C-Cl in O=C(CO)OOC(=O)CCl 75.3; ΔH 183.0 - 180.0 = 3.0 kcal/mol